Calculated positions (Å) and forces (eV/Å, ±0.009), distorted molecules. Atoms in the order of the SMILES, hydrogens last

FC(F)[C@H]1CC[C@H]1Cc1ccccc1

Energy above the relaxed shape: 0.366 eV

atom x y z Fx Fy Fz
F1 1.449 1.314 -2.013 0.029 -0.001 -0.003
C2 1.217 1.672 -0.714 -0.012 -0.089 -0.125
F3 1.800 2.893 -0.545 -0.014 0.012 0.019
C4 -0.252 1.774 -0.424 0.621 -1.859 -5.781
C5 -1.035 2.585 -1.484 0.005 -0.024 -0.038
C6 -1.550 1.261 -2.089 -0.042 -0.020 -0.032
C7 -1.117 0.535 -0.796 0.047 -0.028 -0.085
C8 -0.501 -0.852 -0.908 -0.003 0.030 0.003
C9 0.059 -1.363 0.395 -0.021 0.004 -0.022
C10 -0.758 -1.502 1.519 0.038 -0.023 0.035
C11 -0.240 -1.958 2.726 -0.024 0.011 -0.022
C12 1.109 -2.284 2.829 -0.012 0.015 -0.023
C13 1.931 -2.156 1.716 0.039 0.001 -0.001
C14 1.407 -1.698 0.510 -0.012 -0.011 0.022
H15 1.743 0.961 -0.078 -0.002 0.018 -0.011
H16 -0.329 2.070 0.484 -0.605 1.975 6.030
H17 -0.445 3.232 -2.128 -0.007 -0.001 -0.012
H18 -1.830 3.168 -1.024 0.008 0.002 0.006
H19 -2.603 1.207 -2.358 0.006 -0.003 -0.003
H20 -0.944 0.948 -2.939 -0.004 0.005 0.015
H21 -1.955 0.501 -0.098 -0.011 0.011 0.022
H22 0.286 -0.843 -1.663 -0.001 -0.005 -0.001
H23 -1.275 -1.535 -1.268 -0.007 -0.014 -0.006
H24 -1.811 -1.260 1.449 -0.008 0.003 -0.001
H25 -0.889 -2.062 3.584 0.001 0.001 0.000
H26 1.513 -2.636 3.767 0.006 -0.009 0.013
H27 2.980 -2.410 1.785 -0.017 0.001 -0.001
H28 2.052 -1.604 -0.355 0.001 0.001 0.001

OC[C@H](Br)C[SiH3]

Energy above the relaxed shape: 5.639 eV

atom x y z Fx Fy Fz
O1 -1.889 0.611 2.415 -4.998 10.499 -12.319
C2 -0.594 0.998 1.480 -6.065 4.057 -2.315
C3 -0.416 0.022 0.389 -2.336 -1.318 -0.919
Br4 0.128 -1.534 1.360 0.560 -1.508 0.247
C5 0.561 0.371 -0.696 0.119 -6.837 0.802
Si6 1.002 -1.244 -1.970 -9.676 11.541 -4.768
H7 -1.443 0.167 2.889 8.675 -10.024 10.992
H8 -1.002 2.036 0.901 0.688 -2.590 1.520
H9 0.269 1.403 1.914 1.164 -0.376 1.579
H10 -1.453 -0.287 -0.095 2.049 0.803 1.194
H11 1.394 0.776 -0.315 3.644 0.801 1.849
H12 0.234 1.141 -1.173 -2.746 4.397 -3.781
H13 1.783 -2.016 -1.588 7.957 -7.962 3.950
H14 -0.457 -1.747 -2.271 1.521 0.102 0.213
H15 1.512 -0.347 -3.302 -0.556 -1.586 1.757

O=C/N=C\C=C\c1ccc([N+](=O)[O-])cc1

Energy above the relaxed shape: 1.380 eV

atom x y z Fx Fy Fz
O1 -0.557 2.220 -4.147 -0.040 -0.040 -0.075
C2 -0.893 1.134 -4.553 0.175 0.140 0.091
N3 -1.989 0.409 -4.079 0.382 0.095 0.247
C4 -2.046 0.007 -2.868 -3.505 -1.241 -1.178
C5 -1.196 0.039 -1.798 8.700 5.981 -5.538
C6 -1.214 -0.364 -0.622 -2.211 -2.957 5.717
C7 -0.289 -0.303 0.506 0.299 0.178 -0.134
C8 0.927 0.392 0.450 -0.068 -0.020 -0.059
C9 1.780 0.414 1.541 0.012 -0.009 0.038
C10 1.405 -0.262 2.694 0.003 0.010 -0.032
N11 2.309 -0.243 3.852 0.011 -0.002 0.009
O12 1.946 -0.830 4.860 0.007 0.006 -0.006
O13 3.366 0.357 3.732 -0.007 -0.001 0.007
C14 0.210 -0.952 2.792 -0.011 0.014 -0.024
C15 -0.632 -0.965 1.689 -0.075 -0.021 -0.055
H16 -0.408 0.648 -5.410 0.000 -0.009 -0.016
H17 -2.955 -0.508 -2.564 -0.571 -0.089 -0.501
H18 -0.109 0.673 -2.112 -2.911 -1.716 0.800
H19 -2.152 -0.876 -0.430 -0.175 -0.327 0.765
H20 1.211 0.923 -0.446 -0.024 -0.004 -0.038
H21 2.719 0.942 1.514 0.003 0.007 0.000
H22 -0.043 -1.460 3.709 -0.002 -0.001 -0.009
H23 -1.572 -1.499 1.744 0.010 0.006 -0.010

CN(C=O)Cc1ccncc1

Energy above the relaxed shape: 0.443 eV

atom x y z Fx Fy Fz
C1 -0.853 1.256 1.813 -1.720 1.694 -1.784
N2 -0.111 0.068 1.747 0.662 -2.403 0.618
C3 -0.491 -1.088 2.422 -2.053 4.280 0.314
O4 0.014 -2.140 2.363 1.725 -3.160 -0.382
C5 1.022 -0.030 0.849 -0.365 -0.438 -0.562
C6 0.596 -0.092 -0.614 -0.299 -0.571 0.019
C7 -0.304 -1.110 -1.065 1.316 0.762 2.894
C8 -0.652 -1.141 -2.357 -0.149 0.297 -1.417
N9 -0.210 -0.287 -3.290 0.444 0.937 0.032
C10 0.620 0.676 -2.874 -0.136 -1.233 1.499
C11 1.082 0.816 -1.544 -1.409 -1.488 -0.542
H12 -0.247 2.119 2.118 -0.049 -0.227 0.037
H13 -1.275 1.511 0.752 0.603 -0.302 1.763
H14 -1.728 1.181 2.490 0.644 -0.164 -0.328
H15 -1.374 -0.865 3.065 0.214 -0.113 -0.144
H16 1.583 -0.943 1.108 -0.260 0.418 -0.007
H17 1.638 0.839 0.993 0.461 0.360 0.080
H18 -0.654 -1.846 -0.329 0.025 0.315 -0.480
H19 -1.324 -1.870 -2.713 -0.661 -0.845 -0.366
H20 0.995 1.331 -3.587 0.414 1.037 -1.368
H21 1.786 1.547 -1.259 0.594 0.847 0.127

C#C/C=C/CCOC

Energy above the relaxed shape: 1.009 eV

atom x y z Fx Fy Fz
C1 -2.012 -3.975 -0.031 0.977 6.752 -1.641
C2 -1.750 -2.793 -0.304 -1.343 -5.980 1.068
C3 -1.599 -1.545 -0.761 1.278 5.943 0.806
C4 -1.053 -0.538 0.061 -1.096 -1.822 -3.258
C5 -0.814 0.831 -0.382 -1.714 2.887 -1.131
C6 0.639 1.284 -0.358 -1.684 1.656 -1.420
O7 1.099 1.276 0.895 -0.138 -0.565 3.186
C8 2.435 1.594 1.061 1.143 -0.631 -0.078
H9 -2.023 -4.912 0.234 -0.228 -4.355 1.250
H10 -1.975 -1.190 -1.729 0.136 -0.566 0.300
H11 -0.633 -0.752 0.982 0.477 -0.783 1.779
H12 -1.400 1.578 0.239 0.694 -0.896 -0.103
H13 -1.266 1.094 -1.401 0.809 -0.866 0.991
H14 1.187 0.666 -0.994 1.253 -1.280 -1.206
H15 0.721 2.316 -0.753 -0.231 -0.222 -0.240
H16 3.053 0.844 0.491 -0.218 0.879 0.386
H17 2.635 2.624 0.726 0.147 -0.282 -0.015
H18 2.692 1.494 2.135 -0.262 0.131 -0.672

CO/C(CCc1ccccc1)=N\CC(N)=O

Energy above the relaxed shape: 0.637 eV

atom x y z Fx Fy Fz
C1 -0.698 -0.809 -2.214 -0.630 0.284 -1.138
O2 0.517 -0.788 -1.557 1.232 0.309 0.722
C3 0.618 -1.195 -0.275 2.298 0.050 -0.487
C4 -0.539 -1.733 0.432 -0.854 -1.666 0.304
C5 -1.086 -0.774 1.442 -1.367 0.855 1.262
C6 -1.640 0.493 0.782 1.882 -1.279 1.379
C7 -0.753 1.536 0.557 -0.720 1.602 -1.791
C8 -1.214 2.674 -0.180 -0.530 -2.589 1.773
C9 -2.564 2.728 -0.523 0.251 2.782 -1.411
C10 -3.424 1.708 -0.261 1.522 -1.796 1.259
C11 -2.943 0.554 0.408 -2.028 0.757 -0.573
N12 1.773 -1.162 0.289 -1.280 0.473 0.162
C13 2.844 -0.496 -0.404 1.221 -1.392 -0.196
C14 4.128 -0.424 0.436 -0.649 0.579 -0.058
N15 3.975 -0.848 1.704 3.576 1.009 0.424
O16 5.153 0.059 -0.008 -0.003 -0.157 -0.075
H17 -1.020 -1.830 -2.389 -0.368 -0.110 0.136
H18 -0.485 -0.377 -3.191 -0.170 0.059 0.059
H19 -1.434 -0.192 -1.705 -0.236 -0.177 -0.055
H20 -1.319 -2.050 -0.265 0.076 0.041 0.147
H21 -0.203 -2.627 0.971 -0.028 0.128 -0.212
H22 -0.276 -0.525 2.136 -0.145 0.112 -0.125
H23 -1.906 -1.231 2.073 0.857 0.228 -0.811
H24 0.291 1.456 0.814 0.058 -0.035 0.222
H25 -0.555 3.462 -0.337 0.877 1.285 -0.466
H26 -2.946 3.672 -1.039 0.533 -1.475 0.724
H27 -4.419 1.761 -0.521 -1.982 0.192 -0.540
H28 -3.653 -0.241 0.681 0.492 0.313 -0.270
H29 3.152 -1.072 -1.285 -0.147 0.100 -0.073
H30 2.629 0.489 -0.761 -0.352 0.706 -0.095
H31 3.172 -1.277 1.983 -2.449 -1.217 0.654
H32 4.798 -0.848 2.328 -0.938 0.027 -0.848

CC[C@H]1C[C@H]1/C=C/c1ccc(C#N)cc1

Energy above the relaxed shape: 0.649 eV

atom x y z Fx Fy Fz
C1 2.896 -1.404 -1.322 -0.029 -0.014 0.006
C2 2.389 -0.451 -2.397 0.016 0.002 0.024
C3 2.510 0.991 -1.982 0.067 0.117 -0.001
C4 1.554 2.024 -2.483 0.124 0.063 -0.020
C5 1.516 1.620 -1.023 -1.210 -1.335 -0.583
C6 0.314 0.774 -0.590 4.070 6.615 7.482
C7 -0.098 0.978 0.741 -0.139 -1.281 -2.860
C8 -1.232 0.249 1.312 0.053 0.134 0.228
C9 -2.094 -0.546 0.545 -0.074 -0.042 0.013
C10 -3.148 -1.225 1.129 0.057 0.012 -0.056
C11 -3.368 -1.123 2.506 -0.020 0.007 0.035
C12 -4.461 -1.825 3.111 0.002 -0.001 0.001
N13 -5.345 -2.395 3.597 0.008 0.006 -0.002
C14 -2.526 -0.329 3.285 -0.025 -0.023 0.026
C15 -1.475 0.347 2.687 -0.022 -0.005 0.003
H16 2.315 -1.291 -0.406 0.018 -0.002 -0.014
H17 2.827 -2.442 -1.644 0.005 0.007 0.003
H18 3.938 -1.194 -1.082 0.009 -0.001 0.002
H19 2.952 -0.599 -3.321 0.003 -0.003 -0.012
H20 1.350 -0.682 -2.639 0.004 0.001 -0.005
H21 3.529 1.328 -1.831 0.015 -0.006 -0.036
H22 1.917 3.012 -2.719 0.024 0.011 -0.041
H23 0.736 1.679 -3.100 -0.006 0.023 -0.009
H24 1.930 2.333 -0.324 -0.287 -0.167 0.160
H25 -0.103 0.164 -1.194 -2.797 -4.080 -4.018
H26 0.402 1.666 1.415 0.155 -0.030 -0.338
H27 -1.950 -0.625 -0.523 -0.015 -0.008 -0.003
H28 -3.809 -1.833 0.527 0.001 0.002 0.009
H29 -2.700 -0.247 4.348 -0.002 0.000 -0.003
H30 -0.824 0.962 3.293 -0.001 -0.003 0.007